# Calculated reaction thermochemistry (gas phase, 298.15 K, from a machine-learned potential, ±0.7 kcal/mol)

{"reaction": "CC(C)C1CCCC(C(=O)O)O1 + ClCl = CC(C)C1CCCC(Cl)(C(=O)O)O1 + Cl", "heat_of_reaction_kcal_per_mol": -30.6}
{"reaction": "CC(C)C1CCCC(C(=O)O)O1 = CC(C)C1CCCCO1 + O=C=O", "heat_of_reaction_kcal_per_mol": -5.3}
{"reaction": "CC(C)C1CCCC(C(=O)O)O1 + C = CC1CCCC(C(C)C)O1 + O=CO", "heat_of_reaction_kcal_per_mol": 6.4}
{"reaction": "CC(C)C1CCCC(C(=O)O)O1 + CN = CNC(=O)C1CCCC(C(C)C)O1 + O", "heat_of_reaction_kcal_per_mol": -9.7}
{"reaction": "COC1CCCC(S)N1 + ClCl = SC1CCCC(OCCl)N1 + Cl", "heat_of_reaction_kcal_per_mol": -31.1}
{"reaction": "COC1CCCC(S)N1 + ClCl = COC1CCCC(S)(Cl)N1 + Cl", "heat_of_reaction_kcal_per_mol": -30.4}
{"reaction": "Cc1nnnn1C(N)=O + O = Cc1nnnn1C(=O)O + N", "heat_of_reaction_kcal_per_mol": 6.7}
{"reaction": "Cc1nnnn1C(N)=O + ClCl = NC(=O)n1nnnc1CCl + Cl", "heat_of_reaction_kcal_per_mol": -22.5}